Computed reaction thermochemistry (isolated molecules, 298.15 K, ±0.6 kcal/mol)

reaction                                                                             reaction enthalpy (kcal/mol)  Gibbs energy of reaction (kcal/mol)
CN(C)c1ccncc1 + nitric acid, O[N+](=O)[O-] → CN(C)c1ccncc1[N+](=O)[O-] + water, O    -24.2                         -22.2
CN(C)c1ccncc1 + chlorine, ClCl → CN(CCl)c1ccncc1 + hydrogen chloride, Cl             -32.2                         -31.4
CN(C)c1ccncc1 + nitric acid, O[N+](=O)[O-] → CN(C)c1ccnc([N+](=O)[O-])c1 + water, O  -30.4                         -29.4
CN(C)c1ccncc1 + chlorine, ClCl → CN(C)c1ccncc1Cl + hydrogen chloride, Cl             -25.5                         -24.3
CN(C)c1ccncc1 + chlorine, ClCl → CN(C)c1ccnc(Cl)c1 + hydrogen chloride, Cl           -31.6                         -31.2